Computed positions (Å) and forces (eV/Å, ±0.009), distorted molecules. Atoms in the order of the SMILES, hydrogens last

## CO[P@](=O)(O)OCOC(C)=O

Energy above the relaxed shape: 1.11 eV

atom	x (Å)	y (Å)	z (Å)	Fx (eV/Å)	Fy (eV/Å)	Fz (eV/Å)
C1	-0.19	-1.87	2.78	-2.69	-0.12	1.09
O2	-0.28	-0.42	2.96	0.35	-0.58	-0.83
P3	-0.44	0.46	1.66	-3.78	3.41	3.64
O4	-0.57	1.93	1.99	0.33	-3.02	-0.91
O5	-1.70	-0.23	0.97	0.62	-0.54	1.94
O6	0.74	0.09	0.81	3.41	-0.79	-2.56
C7	1.30	1.05	-0.08	-3.85	2.14	1.09
O8	1.17	0.70	-1.38	2.76	-2.22	-3.32
C9	0.03	0.57	-2.05	-2.98	1.63	3.67
C10	0.05	0.12	-3.44	3.40	-0.83	-0.96
O11	-0.98	0.91	-1.42	0.20	-0.65	-1.36
H12	0.00	-2.23	3.80	-0.11	-0.04	-0.52
H13	-1.22	-2.25	2.41	1.69	0.54	0.65
H14	0.57	-2.20	2.13	0.81	0.14	-0.66
H15	-1.83	0.19	0.15	-0.50	0.82	-1.94
H16	0.73	1.99	0.04	0.40	-0.40	0.37
H17	2.29	1.22	0.15	2.20	-0.21	0.25
H18	-0.88	-0.08	-3.90	-1.14	-0.09	0.14
H19	0.56	0.90	-4.01	-0.18	-0.18	0.09
H20	0.74	-0.78	-3.53	-0.91	0.98	0.16

## CC(=O)[C@H](N)Cc1ccc(C(F)(F)F)cc1

Energy above the relaxed shape: 4.92 eV

atom	x (Å)	y (Å)	z (Å)	Fx (eV/Å)	Fy (eV/Å)	Fz (eV/Å)
C1	2.36	-0.09	-0.65	-1.60	-5.87	-1.24
C2	1.46	0.02	-1.86	1.36	-3.91	3.76
O3	1.50	0.93	-2.56	0.01	4.60	-3.72
C4	0.45	-1.09	-2.12	-2.27	5.93	-4.38
N5	0.41	-1.47	-3.57	-8.23	9.19	1.22
C6	-0.92	-0.47	-1.74	-0.04	-0.48	1.69
C7	-1.00	-0.04	-0.25	0.43	1.25	1.50
C8	-1.14	-0.92	0.83	-0.40	-6.69	-9.63
C9	-1.13	-0.71	2.08	0.44	6.52	3.22
C10	-0.98	0.65	2.46	1.11	2.05	-0.67
C11	-0.82	1.02	3.95	-1.17	-1.64	-6.39
F12	-0.93	2.29	4.05	-2.16	3.45	1.61
F13	-1.58	0.23	4.61	-2.53	-0.42	2.70
F14	0.35	0.79	4.29	5.86	-1.65	2.19
C15	-0.71	1.70	1.49	-0.93	-3.70	1.26
C16	-0.77	1.32	0.19	-0.40	-2.58	-3.81
H17	3.02	0.61	-0.45	2.66	3.83	0.40
H18	1.71	-0.25	0.18	-0.49	-0.11	1.00
H19	3.00	-1.08	-0.69	-1.34	1.57	-0.16
H20	0.59	-1.90	-1.63	1.15	-5.48	3.73
H21	1.12	-1.96	-3.67	8.46	-5.49	-2.11
H22	0.48	-0.46	-4.12	0.12	-3.58	1.56
H23	-1.13	0.40	-2.37	0.07	-0.24	-0.04
H24	-1.66	-1.26	-1.90	-0.04	0.37	-0.14
H25	-1.26	-2.16	0.36	0.18	3.49	1.74
H26	-1.35	-1.30	2.84	-0.73	-3.35	2.97
H27	-0.41	2.67	1.59	0.25	1.93	1.39
H28	-0.62	1.93	-0.68	0.21	1.01	0.35

## C=C/C=C(/O)CCC

Energy above the relaxed shape: 8.54 eV

atom	x (Å)	y (Å)	z (Å)	Fx (eV/Å)	Fy (eV/Å)	Fz (eV/Å)
C1	-1.27	-0.37	3.10	4.41	-0.83	-3.89
C2	-0.78	0.00	1.62	-3.76	-1.09	9.11
C3	0.54	-0.01	1.58	3.20	2.68	-10.06
C4	1.18	0.19	0.20	-5.85	4.13	2.90
O5	2.36	-0.05	-0.25	3.74	-1.32	1.13
C6	0.39	1.27	-0.79	10.18	-5.09	-2.55
C7	0.18	0.52	-2.02	3.91	-10.03	0.12
C8	-0.75	-0.81	-2.05	0.21	4.26	11.62
H9	-0.49	-1.00	3.83	-2.36	1.82	-2.12
H10	-2.27	-0.22	3.37	-1.43	0.03	0.56
H11	-1.34	0.72	1.13	-1.31	0.58	-1.16
H12	1.18	-0.58	2.00	3.60	-4.02	4.41
H13	2.95	-0.46	0.45	-1.14	0.54	-1.29
H14	-0.42	1.45	-0.37	-7.19	2.92	3.73
H15	1.11	2.00	-1.26	-0.82	0.27	1.92
H16	1.23	-0.26	-2.37	-2.32	3.82	0.25
H17	-0.36	1.04	-2.60	-2.35	4.20	-5.50
H18	-1.68	-0.33	-1.48	0.95	-1.55	-1.67
H19	-0.97	-1.38	-2.81	-0.73	-2.50	-4.25
H20	-0.35	-1.46	-1.01	-0.93	1.19	-3.26

## C/C(C=O)=C/[C@H]1CO1

Energy above the relaxed shape: 0.26 eV

atom	x (Å)	y (Å)	z (Å)	Fx (eV/Å)	Fy (eV/Å)	Fz (eV/Å)
C1	0.33	0.85	2.17	0.02	-0.02	-0.02
C2	0.35	0.52	0.71	-0.01	-0.01	-0.02
C3	0.62	1.66	-0.20	-0.02	0.01	0.02
O4	0.77	2.79	0.24	0.01	0.00	-0.01
C5	0.15	-0.73	0.26	-0.21	-0.15	-0.03
C6	0.09	-1.22	-1.14	-0.76	-0.22	-0.88
C7	-1.20	-1.39	-1.90	0.72	4.53	4.48
O8	-0.25	-0.32	-2.19	-0.30	-0.84	-0.07
H9	0.14	-0.05	2.77	0.00	0.00	0.00
H10	1.27	1.29	2.47	0.00	0.01	0.01
H11	-0.45	1.58	2.39	0.00	0.01	0.00
H12	0.71	1.45	-1.27	0.00	0.00	-0.02
H13	0.02	-1.52	0.99	0.01	0.02	0.01
H14	0.85	-1.94	-1.41	0.13	0.07	0.02
H15	-2.09	-0.96	-1.36	0.74	-0.77	-0.84
H16	-1.33	-2.10	-2.59	-0.33	-2.62	-2.66

## C=CN[C@H](C=C)c1ccc(OC)cc1

Energy above the relaxed shape: 0.52 eV

atom	x (Å)	y (Å)	z (Å)	Fx (eV/Å)	Fy (eV/Å)	Fz (eV/Å)
C1	1.51	-2.64	2.97	1.48	-3.01	0.18
C2	1.20	-2.86	1.68	1.18	-0.33	0.59
N3	0.48	-2.04	0.88	-1.30	1.61	0.71
C4	0.14	-0.65	1.35	1.03	-1.25	-1.99
C5	-1.03	-0.60	2.28	0.14	-0.29	-0.02
C6	-1.80	-1.63	2.64	0.79	1.21	-0.57
C7	-0.09	0.17	0.07	0.91	0.70	0.84
C8	0.91	1.05	-0.38	-1.20	-1.03	0.30
C9	0.73	1.80	-1.53	0.32	-0.33	0.34
C10	-0.43	1.67	-2.23	-1.28	0.00	0.01
O11	-0.75	2.37	-3.34	1.01	0.82	-0.78
C12	0.28	3.27	-3.84	-3.33	1.30	0.05
C13	-1.46	0.84	-1.76	0.19	0.56	-0.72
C14	-1.30	0.12	-0.62	0.66	-0.48	0.53
H15	2.12	-3.44	3.52	-1.04	1.43	-1.01
H16	1.12	-1.87	3.56	-0.55	1.14	0.61
H17	1.63	-3.71	1.15	-0.22	0.12	0.28
H18	0.61	-2.13	-0.10	0.09	0.01	-0.58
H19	1.06	-0.26	1.83	-0.51	-0.08	0.07
H20	-1.16	0.41	2.61	-0.47	0.29	0.49
H21	-2.62	-1.47	3.29	-0.82	0.08	0.67
H22	-1.63	-2.59	2.24	0.20	-0.89	-0.23
H23	1.82	1.10	0.17	0.60	0.15	0.32
H24	1.50	2.46	-1.84	0.57	0.45	-0.25
H25	0.47	4.06	-3.09	-0.02	-0.16	-0.14
H26	-0.18	3.74	-4.75	0.51	-0.42	0.87
H27	1.14	2.77	-4.08	1.94	-1.25	-0.51
H28	-2.40	0.83	-2.29	-0.27	-0.03	-0.31
H29	-2.06	-0.54	-0.28	-0.61	-0.29	0.24

## CC/C=C/C=N/O

Energy above the relaxed shape: 4.20 eV

atom	x (Å)	y (Å)	z (Å)	Fx (eV/Å)	Fy (eV/Å)	Fz (eV/Å)
C1	-0.28	-0.62	2.38	2.90	-6.87	0.62
C2	-0.88	0.56	1.93	-0.44	-1.89	-7.84
C3	-0.48	0.85	0.25	-0.72	-2.94	4.38
C4	0.06	0.02	-0.61	1.77	-3.50	5.18
C5	0.39	0.24	-1.88	-1.70	6.29	-6.55
N6	0.99	-0.52	-2.67	0.80	-4.22	3.93
O7	1.25	-0.12	-3.85	2.73	-1.39	-6.42
H8	-0.59	-1.57	1.71	0.20	1.84	1.77
H9	0.94	-0.80	2.29	-2.96	1.36	0.26
H10	-0.52	-0.81	3.47	0.25	-0.16	-1.09
H11	-0.37	1.31	2.21	2.66	6.17	3.09
H12	-1.92	0.63	1.84	-1.47	0.10	0.73
H13	-1.02	1.60	-0.08	-2.08	4.01	-1.49
H14	0.59	-0.85	-0.17	-0.56	0.09	-0.25
H15	-0.02	1.32	-2.37	1.04	-2.46	1.19
H16	1.80	-0.96	-4.38	-2.41	3.56	2.51

## C1=C(C2CC2)C[C@H]1Cc1ccccc1

Energy above the relaxed shape: 0.58 eV

atom	x (Å)	y (Å)	z (Å)	Fx (eV/Å)	Fy (eV/Å)	Fz (eV/Å)
C1	0.79	-2.21	0.21	-0.44	1.33	-2.81
C2	0.37	-2.00	-1.09	-0.06	0.64	2.84
C3	-0.05	-2.85	-2.18	0.32	-0.12	-0.89
C4	0.23	-2.36	-3.61	-0.14	1.69	1.10
C5	-1.18	-2.42	-3.08	-0.09	1.30	0.07
C6	0.33	-0.47	-0.84	-0.77	-1.08	-0.83
C7	0.88	-0.76	0.56	-0.20	0.43	-0.27
C8	-0.06	-0.30	1.65	-0.44	-1.18	2.44
C9	-0.11	1.18	1.85	-1.19	-0.26	-0.85
C10	-1.15	1.92	1.31	-0.24	1.75	-0.19
C11	-1.16	3.35	1.38	-0.36	-2.63	-0.15
C12	-0.15	3.99	2.03	1.96	0.46	1.04
C13	0.93	3.26	2.59	-2.16	-1.72	-0.96
C14	0.89	1.84	2.50	1.42	2.37	0.52
H15	1.03	-3.07	0.73	0.43	-1.65	1.05
H16	0.09	-3.91	-2.04	-0.07	-0.07	0.11
H17	0.69	-1.33	-3.67	-0.50	-1.35	-0.09
H18	0.55	-3.09	-4.30	0.25	-0.43	-0.60
H19	-1.64	-1.43	-2.83	0.35	-1.23	-0.34
H20	-1.84	-3.18	-3.48	0.01	0.08	0.15
H21	0.96	0.06	-1.51	0.95	0.83	-0.65
H22	-0.66	0.00	-0.91	0.15	-0.21	0.27
H23	1.89	-0.34	0.72	-0.35	-0.22	0.05
H24	0.31	-0.78	2.63	-0.55	0.60	-1.14
H25	-1.11	-0.70	1.52	1.10	0.28	-0.22
H26	-1.99	1.44	0.81	0.06	-0.15	-0.03
H27	-1.96	3.90	0.96	-0.57	0.30	-0.27
H28	-0.16	5.07	2.14	0.00	0.03	-0.09
H29	1.71	3.75	3.10	0.81	0.46	0.49
H30	1.71	1.29	2.91	0.31	-0.26	0.24

## Cc1ccc(/C=C\OCC#N)cc1

Energy above the relaxed shape: 0.82 eV

atom	x (Å)	y (Å)	z (Å)	Fx (eV/Å)	Fy (eV/Å)	Fz (eV/Å)
C1	-0.93	3.58	2.16	0.01	0.00	-0.01
C2	-0.85	2.37	1.27	0.00	0.01	0.00
C3	-1.83	2.10	0.32	0.05	-0.06	0.00
C4	-1.75	0.98	-0.49	-0.03	0.09	0.05
C5	-0.68	0.08	-0.39	0.10	-0.17	-0.06
C6	-0.67	-1.08	-1.28	-0.77	0.26	-0.40
C7	0.20	-2.08	-1.37	-6.72	0.15	-5.08
O8	1.18	-2.17	-0.67	9.49	-1.84	6.25
C9	2.02	-3.39	-0.73	-1.24	0.72	-0.79
C10	2.65	-3.51	-2.06	-0.09	0.06	0.13
N11	3.12	-3.60	-3.11	-0.01	0.00	0.05
C12	0.31	0.35	0.56	-0.03	0.00	-0.01
C13	0.22	1.48	1.37	0.00	0.04	0.02
H14	-1.11	3.28	3.20	-0.01	0.00	0.02
H15	-1.73	4.24	1.85	0.00	0.00	0.00
H16	0.01	4.14	2.15	0.00	0.01	0.00
H17	-2.67	2.78	0.22	-0.02	0.02	0.00
H18	-2.53	0.79	-1.22	0.00	-0.01	-0.01
H19	-1.49	-1.14	-1.98	-0.01	0.05	0.01
H20	0.07	-2.87	-2.10	-0.45	0.00	-0.35
H21	2.80	-3.40	0.03	-0.29	0.58	0.13
H22	1.37	-4.26	-0.58	0.02	0.05	0.02
H23	1.15	-0.31	0.66	0.00	0.02	0.01
H24	1.01	1.67	2.09	0.00	0.01	0.01